# Bond strengths (calculated, gas phase, 298.15 K, ±0.02 eV)

## CN(C)c1coc(S)n1

bond	radicals formed	bond dissociation enthalpy (eV)
C-N	[CH3] + C[N]c1coc(S)n1	2.971
C-N	C[N]C + Sc1n[c]co1	4.503
C-S	CN(C)c1co[c]n1 + [SH]	4.055
C-H	[CH2]N(C)c1coc(S)n1 + [H]	4.008
C-H	CN(C)c1[c]oc(S)n1 + [H]	4.808
S-H	CN(C)c1coc([S])n1 + [H]	3.262

## CN(C)c1nc(Br)co1

bond	radicals formed	bond dissociation enthalpy (eV)
C-N	[CH3] + C[N]c1nc(Br)co1	3.037
C-N	C[N]C + Brc1co[c]n1	4.748
C-Br	CN(C)c1n[c]co1 + [Br]	3.711
C-H	[CH2]N(C)c1nc(Br)co1 + [H]	4.013
C-H	CN(C)c1nc(Br)[c]o1 + [H]	5.168

## CN(C)c1nc(CO)co1

bond	radicals formed	bond dissociation enthalpy (eV)
C-N	[CH3] + C[N]c1nc(CO)co1	3.063
C-N	C[N]C + OCc1co[c]n1	4.705
C-C	CN(C)c1n[c]co1 + [CH2]O	4.658
C-O	[CH2]c1coc(N(C)C)n1 + [OH]	3.548
C-H	[CH2]N(C)c1nc(CO)co1 + [H]	4.050
C-H	CN(C)c1nc([CH]O)co1 + [H]	3.566
O-H	CN(C)c1nc(C[O])co1 + [H]	4.598
C-H	CN(C)c1nc(CO)[c]o1 + [H]	5.290

## CN(C)c1nc(Cc2ccccc2)co1

bond	radicals formed	bond dissociation enthalpy (eV)
C-N	[CH3] + C[N]c1nc(Cc2ccccc2)co1	3.013
C-N	C[N]C + [c]1nc(Cc2ccccc2)co1	4.668
C-C	CN(C)c1n[c]co1 + [CH2]c1ccccc1	4.289
C-C	[CH2]c1coc(N(C)C)n1 + [c]1ccccc1	3.945
C-H	[CH2]N(C)c1nc(Cc2ccccc2)co1 + [H]	4.079
C-H	CN(C)c1nc([CH]c2ccccc2)co1 + [H]	3.498
C-H	CN(C)c1nc(Cc2[c]cccc2)co1 + [H]	4.891
C-H	CN(C)c1nc(Cc2c[c]ccc2)co1 + [H]	4.878
C-H	CN(C)c1nc(Cc2cc[c]cc2)co1 + [H]	4.891
C-H	CN(C)c1nc(Cc2ccccc2)[c]o1 + [H]	5.296

## CN(C)c1nc(F)co1

bond	radicals formed	bond dissociation enthalpy (eV)
C-N	[CH3] + C[N]c1nc(F)co1	2.984
C-N	C[N]C + Fc1co[c]n1	4.755
C-F	CN(C)c1n[c]co1 + [F]	5.626
C-H	[CH2]N(C)c1nc(F)co1 + [H]	4.012
C-H	CN(C)c1nc(F)[c]o1 + [H]	5.069

## CN(C)c1nc(N)co1

bond	radicals formed	bond dissociation enthalpy (eV)
C-N	[CH3] + C[N]c1nc(N)co1	2.852
C-N	C[N]C + Nc1co[c]n1	4.685
C-N	CN(C)c1n[c]co1 + [NH2]	4.760
C-H	[CH2]N(C)c1nc(N)co1 + [H]	4.037
N-H	CN(C)c1nc([NH])co1 + [H]	3.647
C-H	CN(C)c1nc(N)[c]o1 + [H]	4.748

## COC(=O)c1coc(C#N)n1

bond	radicals formed	bond dissociation enthalpy (eV)
C-O	[CH3] + N#Cc1nc(C([O])=O)co1	3.923
C-O	C[O] + N#Cc1nc([C]=O)co1	4.416
C-C	CO[C]=O + N#Cc1n[c]co1	4.851
C-C	COC(=O)c1co[c]n1 + [C]#N	5.762
C-H	[CH2]OC(=O)c1coc(C#N)n1 + [H]	4.324
C-H	COC(=O)c1[c]oc(C#N)n1 + [H]	5.346

## COC(=O)c1coc(C(=O)OC)n1

bond	radicals formed	bond dissociation enthalpy (eV)
C-O	[CH3] + COC(=O)c1nc(C([O])=O)co1	3.875
C-O	C[O] + COC(=O)c1nc([C]=O)co1	4.383
C-C	CO[C]=O + COC(=O)c1n[c]co1	4.845
C-C	COC(=O)c1co[c]n1 + CO[C]=O	4.724
C-O	COC(=O)c1coc([C]=O)n1 + C[O]	4.372
C-O	COC(=O)c1coc(C([O])=O)n1 + [CH3]	3.902
C-H	[CH2]OC(=O)c1coc(C(=O)OC)n1 + [H]	4.311
C-H	COC(=O)c1[c]oc(C(=O)OC)n1 + [H]	5.324
C-H	[CH2]OC(=O)c1nc(C(=O)OC)co1 + [H]	4.319